Computed conformers (isolated molecules, atoms numbered as in the SMILES, hydrogens last, ±0.004 eV)

C=C[C@H](N/C=C/C1CCC1)C(=C)C

| conformer | shape | relative energy (eV) |
| --- | --- | --- |
| 1 | C1-C2-C3-N4 -116°; C2-C3-N4-C5 166°; C3-N4-C5-C6 14°; C5-C6-C7-C8 129°; C2-C3-C11-C12 -95° | 0.000 |
| 2 | C1-C2-C3-N4 139°; C2-C3-N4-C5 173°; C3-N4-C5-C6 -13°; C5-C6-C7-C8 128°; C2-C3-C11-C12 -99° | 0.000 |
| 3 | C1-C2-C3-N4 -8°; C2-C3-N4-C5 174°; C3-N4-C5-C6 -14°; C5-C6-C7-C8 126°; C2-C3-C11-C12 -99° | 0.003 |
| 4 | C1-C2-C3-N4 -146°; C2-C3-N4-C5 76°; C3-N4-C5-C6 -13°; C5-C6-C7-C8 -130°; C2-C3-C11-C12 -125° | 0.040 |
| 5 | C1-C2-C3-N4 14°; C2-C3-N4-C5 177°; C3-N4-C5-C6 -142°; C5-C6-C7-C8 -12°; C2-C3-C11-C12 -107° | 0.042 |

C=C[C@H](N/C=C\C1CCC1)C(=C)C

| conformer | shape | relative energy (eV) |
| --- | --- | --- |
| 1 | C1-C2-C3-N4 -8°; C2-C3-N4-C5 175°; C3-N4-C5-C6 150°; C5-C6-C7-C8 168°; C2-C3-C11-C12 -106° | 0.000 |
| 2 | C1-C2-C3-N4 141°; C2-C3-N4-C5 173°; C3-N4-C5-C6 152°; C5-C6-C7-C8 -82°; C2-C3-C11-C12 -106° | 0.001 |
| 3 | C1-C2-C3-N4 -121°; C2-C3-N4-C5 176°; C3-N4-C5-C6 -147°; C5-C6-C7-C8 -111°; C2-C3-C11-C12 -112° | 0.008 |
| 4 | C1-C2-C3-N4 -127°; C2-C3-N4-C5 63°; C3-N4-C5-C6 147°; C5-C6-C7-C8 -159°; C2-C3-C11-C12 -128° | 0.031 |
| 5 | C1-C2-C3-N4 12°; C2-C3-N4-C5 176°; C3-N4-C5-C6 -155°; C5-C6-C7-C8 -51°; C2-C3-C11-C12 -107° | 0.060 |

C=C[C@H](N/C=C/C1CCC1)C(C)(C)C

| conformer | shape | relative energy (eV) |
| --- | --- | --- |
| 1 | C1-C2-C3-N4 9°; C2-C3-N4-C5 72°; C3-N4-C5-C6 9°; C5-C6-C7-C8 -124°; C2-C3-C11-C12 -50° | 0.000 |
| 2 | C1-C2-C3-N4 -113°; C2-C3-N4-C5 71°; C3-N4-C5-C6 -142°; C5-C6-C7-C8 126°; C2-C3-C11-C12 69° | 0.015 |
| 3 | C1-C2-C3-N4 -126°; C2-C3-N4-C5 63°; C3-N4-C5-C6 142°; C5-C6-C7-C8 -127°; C2-C3-C11-C12 178° | 0.020 |
| 4 | C1-C2-C3-N4 -15°; C2-C3-N4-C5 118°; C3-N4-C5-C6 20°; C5-C6-C7-C8 -129°; C2-C3-C11-C12 -59° | 0.042 |

C=C[C@H](N/C=C\C1CCC1)C(C)(C)C

| conformer | shape | relative energy (eV) |
| --- | --- | --- |
| 1 | C1-C2-C3-N4 -114°; C2-C3-N4-C5 72°; C3-N4-C5-C6 -148°; C5-C6-C7-C8 171°; C2-C3-C11-C12 -53° | 0.000 |
| 2 | C1-C2-C3-N4 -128°; C2-C3-N4-C5 60°; C3-N4-C5-C6 150°; C5-C6-C7-C8 -66°; C2-C3-C11-C12 -65° | 0.002 |
| 3 | C1-C2-C3-N4 -115°; C2-C3-N4-C5 70°; C3-N4-C5-C6 -154°; C5-C6-C7-C8 -168°; C2-C3-C11-C12 -173° | 0.008 |
| 4 | C1-C2-C3-N4 4°; C2-C3-N4-C5 75°; C3-N4-C5-C6 -165°; C5-C6-C7-C8 -176°; C2-C3-C11-C12 69° | 0.033 |
| 5 | C1-C2-C3-N4 -123°; C2-C3-N4-C5 126°; C3-N4-C5-C6 -154°; C5-C6-C7-C8 164°; C2-C3-C11-C12 -180° | 0.045 |

C=C[C@H](N/C=C/C1CCC1)c1ccc(C)cc1

| conformer | shape | relative energy (eV) |
| --- | --- | --- |
| 1 | C1-C2-C3-N4 -118°; C2-C3-N4-C5 175°; C3-N4-C5-C6 -142°; C5-C6-C7-C8 -130°; C2-C3-C11-C12 -98° | 0.000 |
| 2 | C1-C2-C3-N4 -122°; C2-C3-N4-C5 65°; C3-N4-C5-C6 143°; C5-C6-C7-C8 -125°; C2-C3-C11-C12 81° | 0.009 |
| 3 | C1-C2-C3-N4 -119°; C2-C3-N4-C5 175°; C3-N4-C5-C6 -140°; C5-C6-C7-C8 -117°; C2-C3-C11-C12 81° | 0.025 |
| 4 | C1-C2-C3-N4 11°; C2-C3-N4-C5 178°; C3-N4-C5-C6 -139°; C5-C6-C7-C8 -135°; C2-C3-C11-C12 69° | 0.074 |
| 5 | C1-C2-C3-N4 -123°; C2-C3-N4-C5 66°; C3-N4-C5-C6 141°; C5-C6-C7-C8 -45°; C2-C3-C11-C12 76° | 0.100 |

C=C[C@H](N/C=C\C1CCC1)c1ccc(C)cc1

| conformer | shape | relative energy (eV) |
| --- | --- | --- |
| 1 | C1-C2-C3-N4 -120°; C2-C3-N4-C5 175°; C3-N4-C5-C6 -145°; C5-C6-C7-C8 -121°; C2-C3-C11-C12 78° | 0.000 |
| 2 | C1-C2-C3-N4 -120°; C2-C3-N4-C5 174°; C3-N4-C5-C6 -156°; C5-C6-C7-C8 70°; C2-C3-C11-C12 -94° | 0.011 |
| 3 | C1-C2-C3-N4 10°; C2-C3-N4-C5 76°; C3-N4-C5-C6 147°; C5-C6-C7-C8 -146°; C2-C3-C11-C12 -125° | 0.014 |
| 4 | C1-C2-C3-N4 11°; C2-C3-N4-C5 180°; C3-N4-C5-C6 -146°; C5-C6-C7-C8 -94°; C2-C3-C11-C12 68° | 0.016 |
| 5 | C1-C2-C3-N4 -124°; C2-C3-N4-C5 65°; C3-N4-C5-C6 152°; C5-C6-C7-C8 179°; C2-C3-C11-C12 -101° | 0.016 |